Calculated bond dissociation enthalpy by substituent (isolated molecules, 298.15 K, machine-learned potential, ±0.6 kcal/mol)

substituent: molecule, product, bond dissociation enthalpy (kcal/mol)
- vinyl: C=CCNC(=O)c1cccc(NC(C)=O)c1, C=C[CH]NC(=O)c1cccc(NC(C)=O)c1 + [H], 79.2
- formyl: CC(=O)Nc1cccc(C(=O)NCC=O)c1, CC(=O)Nc1cccc(C(=O)N[CH]C=O)c1 + [H], 79.6
- acetyl: CC(=O)CNC(=O)c1cccc(NC(C)=O)c1, CC(=O)[CH]NC(=O)c1cccc(NC(C)=O)c1 + [H], 81.2
- ethynyl: C#CCNC(=O)c1cccc(NC(C)=O)c1, C#C[CH]NC(=O)c1cccc(NC(C)=O)c1 + [H], 81.8
- carboxy: CC(=O)Nc1cccc(C(=O)NCC(=O)O)c1, CC(=O)Nc1cccc(C(=O)N[CH]C(=O)O)c1 + [H], 82.5
- methoxycarbonyl: COC(=O)CNC(=O)c1cccc(NC(C)=O)c1, COC(=O)[CH]NC(=O)c1cccc(NC(C)=O)c1 + [H], 83.9
- cyano: CC(=O)Nc1cccc(C(=O)NCC#N)c1, CC(=O)Nc1cccc(C(=O)N[CH]C#N)c1 + [H], 84.3
- carbamoyl: CC(=O)Nc1cccc(C(=O)NCC(N)=O)c1, CC(=O)Nc1cccc(C(=O)N[CH]C(N)=O)c1 + [H], 84.7
- nitro: CC(=O)Nc1cccc(C(=O)NC[N+](=O)[O-])c1, CC(=O)Nc1cccc(C(=O)N[CH][N+](=O)[O-])c1 + [H], 87.9
- acetamido: CC(=O)NCNC(=O)c1cccc(NC(C)=O)c1, CC(=O)N[CH]NC(=O)c1cccc(NC(C)=O)c1 + [H], 91.0
- methylthio: CSCNC(=O)c1cccc(NC(C)=O)c1, CS[CH]NC(=O)c1cccc(NC(C)=O)c1 + [H], 91.0
- cyclopropyl: CC(=O)Nc1cccc(C(=O)NCC2CC2)c1, CC(=O)Nc1cccc(C(=O)N[CH]C2CC2)c1 + [H], 91.3
- hydroxy: CC(=O)Nc1cccc(C(=O)NCO)c1, CC(=O)Nc1cccc(C(=O)N[CH]O)c1 + [H], 91.6
- aminomethyl: CC(=O)Nc1cccc(C(=O)NCCN)c1, CC(=O)Nc1cccc(C(=O)N[CH]CN)c1 + [H], 91.7
- dimethylamino: CC(=O)Nc1cccc(C(=O)NCN(C)C)c1, CC(=O)Nc1cccc(C(=O)N[CH]N(C)C)c1 + [H], 92.0
- mercapto: CC(=O)Nc1cccc(C(=O)NCS)c1, CC(=O)Nc1cccc(C(=O)N[CH]S)c1 + [H], 92.0
- methyl: CCNC(=O)c1cccc(NC(C)=O)c1, C[CH]NC(=O)c1cccc(NC(C)=O)c1 + [H], 92.2
- ethyl: CCCNC(=O)c1cccc(NC(C)=O)c1, CC[CH]NC(=O)c1cccc(NC(C)=O)c1 + [H], 92.6
- hydroxymethyl: CC(=O)Nc1cccc(C(=O)NCCO)c1, CC(=O)Nc1cccc(C(=O)N[CH]CO)c1 + [H], 93.1
- H: CNC(=O)c1cccc(NC(C)=O)c1, [CH2]NC(=O)c1cccc(NC(C)=O)c1 + [H], 93.1
- amino: CC(=O)Nc1cccc(C(=O)NCN)c1, CC(=O)Nc1cccc(C(=O)N[CH]N)c1 + [H], 93.2
- methylsulfonyl: CC(=O)Nc1cccc(C(=O)NCS(C)(=O)=O)c1, CC(=O)Nc1cccc(C(=O)N[CH]S(C)(=O)=O)c1 + [H], 93.6
- tert-butyl: CC(=O)Nc1cccc(C(=O)NCC(C)(C)C)c1, CC(=O)Nc1cccc(C(=O)N[CH]C(C)(C)C)c1 + [H], 94.2
- trifluoromethyl: CC(=O)Nc1cccc(C(=O)NCC(F)(F)F)c1, CC(=O)Nc1cccc(C(=O)N[CH]C(F)(F)F)c1 + [H], 94.3
- methoxy: COCNC(=O)c1cccc(NC(C)=O)c1, CO[CH]NC(=O)c1cccc(NC(C)=O)c1 + [H], 94.3
- isopropyl: CC(=O)Nc1cccc(C(=O)NCC(C)C)c1, CC(=O)Nc1cccc(C(=O)N[CH]C(C)C)c1 + [H], 95.8
- bromo: CC(=O)Nc1cccc(C(=O)NCBr)c1, CC(=O)Nc1cccc(C(=O)N[CH]Br)c1 + [H], 95.8
- acetoxy: CC(=O)Nc1cccc(C(=O)NCOC(C)=O)c1, CC(=O)Nc1cccc(C(=O)N[CH]OC(C)=O)c1 + [H], 97.7
- fluoro: CC(=O)Nc1cccc(C(=O)NCF)c1, CC(=O)Nc1cccc(C(=O)N[CH]F)c1 + [H], 98.5